Computed electron affinities of radicals (gas phase, 298.15 K, machine-learned potential, ±1.7 kJ/mol):

radical: anion, electron affinity (kJ/mol)
- OC([S])CBr: OC([S-])CBr, 281